Calculated conformers (gas phase, atoms numbered as in the SMILES, hydrogens last, ±0.004 eV)

OB(O)O/N=C\c1ccnnc1

conformer: shape | relative energy (eV)
- 1: H13-O1-B2-O3 0°; O1-B2-O3-H14 -180°; O1-B2-O4-N5 180°; B2-O4-N5-C6 180°; N5-C6-C7-C8 -2°; hydrogen bond O3-H···N5 2.16 Å | 0.000
- 2: H13-O1-B2-O3 180°; O1-B2-O3-H14 0°; O1-B2-O4-N5 1°; B2-O4-N5-C6 -180°; N5-C6-C7-C8 -180°; hydrogen bond O1-H···N5 2.16 Å | 0.047
- 3: H13-O1-B2-O3 178°; O1-B2-O3-H14 -1°; O1-B2-O4-N5 177°; B2-O4-N5-C6 179°; N5-C6-C7-C8 -11° | 0.205

CC#C/C=C/C(=O)OCC

- 1: C4-C5-C6-O7 0°; C5-C6-O8-C9 180°; C6-O8-C9-C10 -180° | 0.000
- 2: C4-C5-C6-O7 1°; C5-C6-O8-C9 -179°; C6-O8-C9-C10 82° | 0.004
- 3: C4-C5-C6-O7 -180°; C5-C6-O8-C9 -180°; C6-O8-C9-C10 180° | 0.027
- 4: C4-C5-C6-O7 180°; C5-C6-O8-C9 -179°; C6-O8-C9-C10 82° | 0.032

CC(=O)N[C@@H](OC(=O)c1nc(Br)cc([N+](=O)[O-])n1)c1coc(C)n1

- 1: C1-C2-N4-C5 -174°; C2-N4-C5-O6 78°; N4-C5-O6-C7 -158°; C5-O6-C7-O8 -4°; O6-C7-C9-N10 -180° | 0.000
- 2: C1-C2-N4-C5 -173°; C2-N4-C5-O6 78°; N4-C5-O6-C7 -158°; C5-O6-C7-O8 -4°; O6-C7-C9-N10 170° | 0.000
- 3: C1-C2-N4-C5 -173°; C2-N4-C5-O6 77°; N4-C5-O6-C7 -158°; C5-O6-C7-O8 -4°; O6-C7-C9-N10 176° | 0.001
- 4: C1-C2-N4-C5 -175°; C2-N4-C5-O6 80°; N4-C5-O6-C7 -158°; C5-O6-C7-O8 -4°; O6-C7-C9-N10 -4° | 0.011
- 5: C1-C2-N4-C5 -180°; C2-N4-C5-O6 89°; N4-C5-O6-C7 62°; C5-O6-C7-O8 -4°; O6-C7-C9-N10 143° | 0.115

CC(C)c1cnc(C=O)cn1

- 1: C1-C2-C4-C5 118°; N6-C7-C8-O9 -180° | 0.000
- 2: C1-C2-C4-C5 -62°; N6-C7-C8-O9 -180° | 0.044
- 3: C1-C2-C4-C5 -119°; N6-C7-C8-O9 0° | 0.162
- 4: C1-C2-C4-C5 61°; N6-C7-C8-O9 0° | 0.199

C=C(O)Cc1ccncc1

- 1: C1-C2-O3-H13 0°; C1-C2-C4-C5 0°; C2-C4-C5-C6 89° | 0.000
- 2: C1-C2-O3-H13 -3°; C1-C2-C4-C5 112°; C2-C4-C5-C6 -96° | 0.017
- 3: C1-C2-O3-H13 165°; C1-C2-C4-C5 -125°; C2-C4-C5-C6 55° | 0.055
- 4: C1-C2-O3-H13 180°; C1-C2-C4-C5 -1°; C2-C4-C5-C6 90° | 0.090

c1nnc(CCc2cc(NCc3nnns3)cs2)[nH]1

- 1: N3-C4-C5-C6 -53°; C4-C5-C6-C7 -62°; C5-C6-C7-C8 74°; C8-C9-N10-C11 -123°; C9-N10-C11-C12 56° | 0.000
- 2: N3-C4-C5-C6 84°; C4-C5-C6-C7 56°; C5-C6-C7-C8 -121°; C8-C9-N10-C11 46°; C9-N10-C11-C12 59° | 0.059
- 3: N3-C4-C5-C6 95°; C4-C5-C6-C7 56°; C5-C6-C7-C8 -108°; C8-C9-N10-C11 -159°; C9-N10-C11-C12 70° | 0.108
- 4: N3-C4-C5-C6 98°; C4-C5-C6-C7 57°; C5-C6-C7-C8 -114°; C8-C9-N10-C11 -156°; C9-N10-C11-C12 68° | 0.109
- 5: N3-C4-C5-C6 105°; C4-C5-C6-C7 59°; C5-C6-C7-C8 -117°; C8-C9-N10-C11 -166°; C9-N10-C11-C12 167° | 0.144